**Conformers of CS[C@@H]1CC[C@@]2(Br)C[C@@H]12 (calculated, gas phase, atoms numbered as in the SMILES, hydrogens last, from a machine-learned potential, ±0.4 kJ/mol)**

{"conformer": "1", "shape": "C1-S2-C3-C4 -76°", "delta_e_kj_per_mol": 0.0}
{"conformer": "2", "shape": "C1-S2-C3-C4 60°", "delta_e_kj_per_mol": 0.9}
{"conformer": "3", "shape": "C1-S2-C3-C4 180°", "delta_e_kj_per_mol": 1.1}
{"conformer": "4", "shape": "C1-S2-C3-C4 -172°", "delta_e_kj_per_mol": 16.9}
{"conformer": "5", "shape": "C1-S2-C3-C4 61°", "delta_e_kj_per_mol": 19.0}